Bonds broken and formed (calculated, isolated molecules, 298.15 K, bond dissociation enthalpies in kJ/mol, ±2 kJ/mol):

O=C1CC1OC(F)(F)F + hydrogen chloride (Cl) → O=C1CC1(Cl)OC(F)(F)F + hydrogen ([H][H]); broken C-H in O=C1CC1OC(F)(F)F 401.7, Cl-H in hydrogen chloride (Cl) 431.1; formed C-Cl in O=C1CC1(Cl)OC(F)(F)F 321.2, H-H in hydrogen ([H][H]) 435.4; ΔH 832.8 - 756.6 = 76.2 kJ/mol

NC(=O)c1nnn[nH]1 + hydrogen sulfide (S) → NS + O=Cc1nnn[nH]1; broken N-C in NC(=O)c1nnn[nH]1 451.2, S-H in hydrogen sulfide (S) 380.5; formed N-S in NS 278.6, C-H in O=Cc1nnn[nH]1 397.4; ΔH 831.7 - 676.0 = 155.7 kJ/mol